**Calculated geometry (gas phase, Å, at the energy minimum)**

c1cc2cc(OC[C@H]3CC[C@@H]4CCCCC[C@@H]4C3)ccc2cn1, C21H27NO:

Rotational constants (GHz): 0.978, 0.079, 0.077

50
c1cc2cc(OC[C@H]3CC[C@@H]4CCCCC[C@@H]4C3)ccc2cn1
H -1.883 4.889 0.756
C 3.861 -4.807 1.226
C 2.323 -6.628 2.535
H -0.135 3.387 0.614
H -1.432 0.045 1.633
C 0.642 -0.934 0.099
C 4.348 -5.992 1.713
C -0.412 2.521 -1.293
H 1.314 1.623 -0.371
H -2.053 1.348 -2.097
C -1.001 3.088 0.008
H 4.517 -4.117 0.711
H -1.277 -3.793 1.965
H -2.627 1.696 0.217
H -3.246 3.365 -2.230
C 1.702 -5.443 2.080
C 1.910 -3.289 0.932
C -1.874 4.333 -0.184
C -0.872 0.808 1.093
H 1.461 -0.607 0.750
C -0.292 0.220 -0.189
H 2.531 -2.573 0.415
H 1.722 -7.365 3.059
H 0.258 3.284 -1.701
C 2.494 -4.492 1.401
C 0.570 -3.062 1.144
C 0.456 1.299 -0.971
C -1.428 2.195 -2.390
H -0.284 -5.908 2.802
H -2.909 4.028 -0.352
C 0.323 -5.179 2.281
H -0.043 1.116 1.740
C -1.665 4.731 -2.744
O -0.102 -1.957 0.751
H -2.132 2.445 1.722
H -1.953 6.212 -1.191
H -2.650 3.184 -3.852
H 0.857 0.880 -1.899
N 3.595 -6.914 2.370
H -0.366 5.496 -1.170
H 5.391 -6.249 1.587
H -0.719 4.692 -3.288
C -1.425 5.265 -1.307
C -2.331 3.359 -2.823
H -2.290 5.442 -3.284
C -0.230 -4.019 1.824
H -1.112 -0.169 -0.800
H 1.071 -1.329 -0.827
H -0.854 1.858 -3.258
C -1.751 2.015 0.792

O=C(O)C/C=C\C(=O)OCCc1ccccc1, C13H14O4:

Rotational constants (GHz): 1.255, 0.165, 0.151

31
O=C(O)C/C=C\C(=O)OCCc1ccccc1
H 0.781 -0.509 -0.813
O 1.684 5.316 2.730
C -0.181 -5.185 -0.323
O -1.374 1.101 -0.631
C -0.859 -4.684 -1.428
C 1.500 4.083 0.678
H 1.908 3.093 0.482
C -0.737 3.294 -0.251
C -0.140 -2.441 -0.872
H 1.051 -4.699 1.368
H -1.193 -0.477 0.701
H 2.183 4.842 0.309
C 0.517 -4.316 0.509
H -0.192 -6.245 -0.114
H -0.284 -0.761 -2.198
O 0.896 3.246 2.864
C -0.559 1.871 0.087
C 1.382 4.291 2.186
C 0.162 4.249 0.019
C 0.535 -2.953 0.236
H -1.400 -5.354 -2.082
H 1.082 -2.279 0.883
C -0.157 -0.960 -1.134
H -1.653 3.541 -0.767
H -2.260 -0.705 -0.704
O 0.212 1.429 0.921
H -0.096 5.261 -0.266
H 0.695 2.520 2.243
H -1.362 -2.934 -2.564
C -0.838 -3.320 -1.699
C -1.302 -0.316 -0.370

Nc1ccc(/C=C\C=C/Br)cc1, C10H10BrN:

Rotational constants (GHz): 2.725, 0.198, 0.188

22
Nc1ccc(/C=C\C=C/Br)cc1
H -0.623 2.777 0.479
C 0.086 -0.316 -0.754
N 1.537 3.645 -0.794
Br -2.763 -4.187 2.268
H -0.249 -2.216 -1.733
H -1.845 -2.245 3.558
H 2.520 3.738 -0.986
C 1.232 0.032 -1.478
C -0.087 2.003 -0.054
H 1.749 -0.731 -2.045
C 1.078 2.329 -0.751
C -1.119 -1.958 1.576
C -0.572 0.704 -0.058
H -0.614 -1.048 1.877
H 2.622 1.564 -2.035
C -0.964 -2.405 0.208
C -1.795 -2.594 2.540
C -0.392 -1.701 -0.790
C 1.729 1.325 -1.472
H 1.262 4.209 -0.007
H -1.495 0.486 0.461
H -1.296 -3.412 -0.007

Nc1ccc(/C=C\C=C\Br)cc1, C10H10BrN:

Rotational constants (GHz): 1.407, 0.230, 0.203

22
Nc1ccc(/C=C\C=C\Br)cc1
C -0.318 0.783 -0.297
N -3.980 0.299 -0.340
H 1.583 0.053 2.400
Br 3.822 -0.595 -3.400
C -2.641 0.199 0.037
C -2.278 -0.472 1.207
H 3.518 -0.108 1.081
H -4.126 0.456 -1.322
H -4.567 -0.440 0.008
H 1.672 -0.501 -1.388
H -1.911 1.394 -1.592
H -0.694 -1.039 2.520
C -1.643 0.837 -0.702
H 4.712 -0.106 -1.101
C 1.449 0.015 1.325
C 3.747 -0.293 -1.547
C 0.060 0.090 0.858
H 0.428 1.315 -0.869
H -3.041 -0.955 1.804
C 2.561 -0.110 0.573
C -0.953 -0.515 1.610
C 2.598 -0.307 -0.864

CP(C)c1nccc(-c2cccs2)n1, C10H11N2PS:

Rotational constants (GHz): 1.163, 0.326, 0.261

25
CP(C)c1nccc(-c2cccs2)n1
C -3.349 -2.568 0.955
H 3.732 -1.219 1.576
S -1.696 -2.191 0.751
H -5.246 -1.654 0.465
C -0.115 2.077 -1.555
H -0.221 3.021 -2.074
N 1.135 1.666 -1.324
H 3.324 1.925 0.822
H 3.840 2.051 -0.870
C -1.230 1.358 -1.164
H 4.836 1.157 0.287
C 3.814 1.401 0.001
C -1.000 0.150 -0.506
N 0.247 -0.277 -0.267
C 1.255 0.498 -0.679
H -3.894 0.326 -0.599
P 2.950 -0.155 -0.438
C -2.079 -0.714 -0.042
C -3.437 -0.535 -0.137
H 2.297 -0.230 1.933
H 2.122 -1.801 1.132
H -3.637 -3.483 1.446
H -2.227 1.718 -1.366
C 2.748 -0.917 1.217
C -4.169 -1.603 0.437

C=C[C@H](SC)S/C=C/Br, C6H9BrS2:

Rotational constants (GHz): 1.820, 0.295, 0.269

18
C=C[C@H](SC)S/C=C/Br
H 2.825 -0.624 2.664
S -1.584 -0.956 -0.285
C 0.596 1.298 -2.254
C 0.272 0.026 -2.027
S 1.064 0.325 0.578
H 0.601 -1.625 -0.726
H 0.846 1.981 -1.453
C 0.813 -0.717 1.962
C 0.161 -0.629 -0.686
H -3.287 0.627 0.010
H 0.620 1.685 -3.262
C -2.236 0.718 -0.256
H -0.191 -1.089 2.125
C 1.812 -0.966 2.806
H 0.011 -0.621 -2.855
H -2.146 1.189 -1.232
H -1.722 1.313 0.496
Br 1.546 -1.935 4.396